# Computed effects of one substituent (gas phase, 298.15 K, machine-learned potential, ±0.02 eV)

## Bond dissociation enthalpy

substituent: molecule; product; bond dissociation enthalpy (eV)
nitro: C=Cc1ncccc1[N+](=O)[O-]; C=Cc1ncc[c]c1[N+](=O)[O-] + [H]; 4.985
mercapto: C=Cc1ncccc1S; C=Cc1ncc[c]c1S + [H]; 4.891
vinyl: C=Cc1cccnc1C=C; C=Cc1[c]ccnc1C=C + [H]; 4.853
dimethylamino: C=Cc1ncccc1N(C)C; C=Cc1ncc[c]c1N(C)C + [H]; 4.834
isopropyl: C=Cc1ncccc1C(C)C; C=Cc1ncc[c]c1C(C)C + [H]; 4.804
formyl: C=Cc1ncccc1C=O; C=Cc1ncc[c]c1C=O + [H]; 4.883
aminomethyl: C=Cc1ncccc1CN; C=Cc1ncc[c]c1CN + [H]; 4.849
hydroxy: C=Cc1ncccc1O; C=Cc1ncc[c]c1O + [H]; 4.883
fluoro: C=Cc1ncccc1F; C=Cc1ncc[c]c1F + [H]; 4.975
methoxy: C=Cc1ncccc1OC; C=Cc1ncc[c]c1OC + [H]; 4.852
tert-butyl: C=Cc1ncccc1C(C)(C)C; C=Cc1ncc[c]c1C(C)(C)C + [H]; 4.750
ethynyl: C#Cc1cccnc1C=C; C#Cc1[c]ccnc1C=C + [H]; 4.915
trifluoromethyl: C=Cc1ncccc1C(F)(F)F; C=Cc1ncc[c]c1C(F)(F)F + [H]; 4.918
cyano: C=Cc1ncccc1C#N; C=Cc1ncc[c]c1C#N + [H]; 4.938
acetamido: C=Cc1ncccc1NC(C)=O; C=Cc1ncc[c]c1NC(C)=O + [H]; 4.887
bromo: C=Cc1ncccc1Br; C=Cc1ncc[c]c1Br + [H]; 4.912
H: C=Cc1ccccn1; C=Cc1c[c]ccn1 + [H]; 4.856
ethyl: C=Cc1ncccc1CC; C=Cc1ncc[c]c1CC + [H]; 4.848
methoxycarbonyl: C=Cc1ncccc1C(=O)OC; C=Cc1ncc[c]c1C(=O)OC + [H]; 4.885
cyclopropyl: C=Cc1ncccc1C1CC1; C=Cc1ncc[c]c1C1CC1 + [H]; 4.851
carbamoyl: C=Cc1ncccc1C(N)=O; C=Cc1ncc[c]c1C(N)=O + [H]; 4.820
amino: C=Cc1ncccc1N; C=Cc1ncc[c]c1N + [H]; 4.878
carboxy: C=Cc1ncccc1C(=O)O; C=Cc1ncc[c]c1C(=O)O + [H]; 4.886
benzyl: C=Cc1ncccc1Cc1ccccc1; C=Cc1ncc[c]c1Cc1ccccc1 + [H]; 4.854
phenyl: C=Cc1ncccc1-c1ccccc1; C=Cc1ncc[c]c1-c1ccccc1 + [H]; 4.872
chloro: C=Cc1ncccc1Cl; C=Cc1ncc[c]c1Cl + [H]; 4.936
hydroxymethyl: C=Cc1ncccc1CO; C=Cc1ncc[c]c1CO + [H]; 4.853
methylsulfonyl: C=Cc1ncccc1S(C)(=O)=O; C=Cc1ncc[c]c1S(C)(=O)=O + [H]; 4.964
methylthio: C=Cc1ncccc1SC; C=Cc1ncc[c]c1SC + [H]; 4.889
acetyl: C=Cc1ncccc1C(C)=O; C=Cc1ncc[c]c1C(C)=O + [H]; 4.794
methyl: C=Cc1ncccc1C; C=Cc1ncc[c]c1C + [H]; 4.852
acetoxy: C=Cc1ncccc1OC(C)=O; C=Cc1ncc[c]c1OC(C)=O + [H]; 4.922

tert-butyl: CC(=O)Nc1cccnc1C(C)(C)C; CC(=O)Nc1cc[c]nc1C(C)(C)C + [H]; 4.659
methoxy: COc1ncccc1NC(C)=O; COc1n[c]ccc1NC(C)=O + [H]; 4.744
mercapto: CC(=O)Nc1cccnc1S; CC(=O)Nc1cc[c]nc1S + [H]; 4.722
ethynyl: C#Cc1ncccc1NC(C)=O; C#Cc1n[c]ccc1NC(C)=O + [H]; 4.701
carboxy: CC(=O)Nc1cccnc1C(=O)O; CC(=O)Nc1cc[c]nc1C(=O)O + [H]; 4.767
fluoro: CC(=O)Nc1cccnc1F; CC(=O)Nc1cc[c]nc1F + [H]; 4.773
trifluoromethyl: CC(=O)Nc1cccnc1C(F)(F)F; CC(=O)Nc1cc[c]nc1C(F)(F)F + [H]; 4.732
methylsulfonyl: CC(=O)Nc1cccnc1S(C)(=O)=O; CC(=O)Nc1cc[c]nc1S(C)(=O)=O + [H]; 4.746
isopropyl: CC(=O)Nc1cccnc1C(C)C; CC(=O)Nc1cc[c]nc1C(C)C + [H]; 4.677
bromo: CC(=O)Nc1cccnc1Br; CC(=O)Nc1cc[c]nc1Br + [H]; 4.748
chloro: CC(=O)Nc1cccnc1Cl; CC(=O)Nc1cc[c]nc1Cl + [H]; 4.747
acetyl: CC(=O)Nc1cccnc1C(C)=O; CC(=O)Nc1cc[c]nc1C(C)=O + [H]; 4.692
cyclopropyl: CC(=O)Nc1cccnc1C1CC1; CC(=O)Nc1cc[c]nc1C1CC1 + [H]; 4.688
hydroxy: CC(=O)Nc1cccnc1O; CC(=O)Nc1cc[c]nc1O + [H]; 4.765
phenyl: CC(=O)Nc1cccnc1-c1ccccc1; CC(=O)Nc1cc[c]nc1-c1ccccc1 + [H]; 4.686
vinyl: C=Cc1ncccc1NC(C)=O; C=Cc1n[c]ccc1NC(C)=O + [H]; 4.664
aminomethyl: CC(=O)Nc1cccnc1CN; CC(=O)Nc1cc[c]nc1CN + [H]; 4.692
acetamido: CC(=O)Nc1cccnc1NC(C)=O; CC(=O)Nc1cc[c]nc1NC(C)=O + [H]; 4.725
nitro: CC(=O)Nc1cccnc1[N+](=O)[O-]; CC(=O)Nc1cc[c]nc1[N+](=O)[O-] + [H]; 4.739
methyl: CC(=O)Nc1cccnc1C; CC(=O)Nc1cc[c]nc1C + [H]; 4.693
formyl: CC(=O)Nc1cccnc1C=O; CC(=O)Nc1cc[c]nc1C=O + [H]; 4.712
carbamoyl: CC(=O)Nc1cccnc1C(N)=O; CC(=O)Nc1cc[c]nc1C(N)=O + [H]; 4.719
benzyl: CC(=O)Nc1cccnc1Cc1ccccc1; CC(=O)Nc1cc[c]nc1Cc1ccccc1 + [H]; 4.690
hydroxymethyl: CC(=O)Nc1cccnc1CO; CC(=O)Nc1cc[c]nc1CO + [H]; 4.704
H: CC(=O)Nc1cccnc1; CC(=O)Nc1cc[c]nc1 + [H]; 4.706
ethyl: CCc1ncccc1NC(C)=O; CCc1n[c]ccc1NC(C)=O + [H]; 4.683
cyano: CC(=O)Nc1cccnc1C#N; CC(=O)Nc1cc[c]nc1C#N + [H]; 4.736
acetoxy: CC(=O)Nc1cccnc1OC(C)=O; CC(=O)Nc1cc[c]nc1OC(C)=O + [H]; 4.747
methylthio: CSc1ncccc1NC(C)=O; CSc1n[c]ccc1NC(C)=O + [H]; 4.711
methoxycarbonyl: COC(=O)c1ncccc1NC(C)=O; COC(=O)c1n[c]ccc1NC(C)=O + [H]; 4.681
amino: CC(=O)Nc1cccnc1N; CC(=O)Nc1cc[c]nc1N + [H]; 4.671
dimethylamino: CC(=O)Nc1cccnc1N(C)C; CC(=O)Nc1cc[c]nc1N(C)C + [H]; 4.697

## Oxidation of the C(=O)-H group with hydrogen peroxide with OO

substituent: molecule; product; reaction enthalpy (eV)
methoxycarbonyl: COC(=O)C(=O)CC=O; COC(=O)C(=O)CC(=O)O + O; -3.836
propargyl: C#CCC(=O)CC=O; C#CCC(=O)CC(=O)O + O; -3.836
acetyl: CC(=O)C(=O)CC=O; CC(=O)C(=O)CC(=O)O + O; -3.833
aminomethyl: NCC(=O)CC=O; NCC(=O)CC(=O)O + O; -3.834
methoxy: COC(=O)CC=O; COC(=O)CC(=O)O + O; -3.835
H: O=CCC=O; O=CCC(=O)O + O; -3.854
trifluoromethoxy: O=CCC(=O)OC(F)(F)F; O=C(O)CC(=O)OC(F)(F)F + O; -3.815
2-thienyl: O=CCC(=O)c1cccs1; O=C(O)CC(=O)c1cccs1 + O; -3.830
fluoro: O=CCC(=O)F; O=C(O)CC(=O)F + O; -3.791
cyano: N#CC(=O)CC=O; N#CC(=O)CC(=O)O + O; -3.832
2-furyl: O=CCC(=O)c1ccco1; O=C(O)CC(=O)c1ccco1 + O; -3.853
ethynyl: C#CC(=O)CC=O; C#CC(=O)CC(=O)O + O; -3.819
oxiranyl: O=CCC(=O)C1CO1; O=C(O)CC(=O)C1CO1 + O; -3.831
methylsulfonyl: CS(=O)(=O)C(=O)CC=O; CS(=O)(=O)C(=O)CC(=O)O + O; -3.820
4-nitrophenyl: O=CCC(=O)c1ccc([N+](=O)[O-])cc1; O=C(O)CC(=O)c1ccc([N+](=O)[O-])cc1 + O; -3.815
acetoxy: CC(=O)OC(=O)CC=O; CC(=O)OC(=O)CC(=O)O + O; -3.829
bromo: O=CCC(=O)Br; O=C(O)CC(=O)Br + O; -3.807
propynyl: CC#CC(=O)CC=O; CC#CC(=O)CC(=O)O + O; -3.843
difluoromethyl: O=CCC(=O)C(F)F; O=C(O)CC(=O)C(F)F + O; -3.832
tert-butyl: CC(C)(C)C(=O)CC=O; CC(C)(C)C(=O)CC(=O)O + O; -3.833
cyclobutyl: O=CCC(=O)C1CCC1; O=C(O)CC(=O)C1CCC1 + O; -3.843
trifluoromethyl: O=CCC(=O)C(F)(F)F; O=C(O)CC(=O)C(F)(F)F + O; -3.816
mercapto: O=CCC(=O)S; O=C(O)CC(=O)S + O; -3.781
4-pyridyl: O=CCC(=O)c1ccncc1; O=C(O)CC(=O)c1ccncc1 + O; -3.816
methoxymethyl: COCC(=O)CC=O; COCC(=O)CC(=O)O + O; -3.837
isopropyl: CC(C)C(=O)CC=O; CC(C)C(=O)CC(=O)O + O; -3.833
2-oxopropyl: CC(=O)CC(=O)CC=O; CC(=O)CC(=O)CC(=O)O + O; -3.842
vinyl: C=CC(=O)CC=O; C=CC(=O)CC(=O)O + O; -3.826
phenoxy: O=CCC(=O)Oc1ccccc1; O=C(O)CC(=O)Oc1ccccc1 + O; -3.826
dimethylphosphino: CP(C)C(=O)CC=O; CP(C)C(=O)CC(=O)O + O; -3.839
chloromethyl: O=CCC(=O)CCl; O=C(O)CC(=O)CCl + O; -3.836
nitro: O=CCC(=O)[N+](=O)[O-]; O=C(O)CC(=O)[N+](=O)[O-] + O; -3.828
amino: NC(=O)CC=O; NC(=O)CC(=O)O + O; -3.844
carboxy: O=CCC(=O)C(=O)O; O=C(O)CC(=O)C(=O)O + O; -3.829
4-methoxyphenyl: COc1ccc(C(=O)CC=O)cc1; COc1ccc(C(=O)CC(=O)O)cc1 + O; -3.847
trimethylsilyl: C[Si](C)(C)C(=O)CC=O; C[Si](C)(C)C(=O)CC(=O)O + O; -3.848
silyl: O=CCC(=O)[SiH3]; O=C(O)CC(=O)[SiH3] + O; -3.853
fluoromethyl: O=CCC(=O)CF; O=C(O)CC(=O)CF + O; -3.832
4-methylphenyl: Cc1ccc(C(=O)CC=O)cc1; Cc1ccc(C(=O)CC(=O)O)cc1 + O; -3.845
hydroxy: O=CCC(=O)O; O=C(O)CC(=O)O + O; -3.816